## Enthalpies of isomers (calculated, gas phase, 298.15 K)

### C6H10O2 (±0.008 eV)

{"isomer": "C=C(O)/C=C\\COC", "enthalpy_above_the_lowest_of_these_ev": 0.039}
{"isomer": "C=C(O)/C=C/COC", "enthalpy_above_the_lowest_of_these_ev": 0.000}

### C8H14O (±0.008 eV)

{"isomer": "O[C@H]1CC[C@@H](C2CC2)C1", "enthalpy_above_the_lowest_of_these_ev": 0.003}
{"isomer": "O[C@H]1CC[C@H](C2CC2)C1", "enthalpy_above_the_lowest_of_these_ev": 0.000}

### C15H21NO4 (±0.013 eV)

{"isomer": "COC(=O)[C@H]1CCOC[C@@H]1CCONc1ccccc1", "enthalpy_above_the_lowest_of_these_ev": 0.017}
{"isomer": "COC(=O)[C@H]1CCOC[C@H]1CCONc1ccccc1", "enthalpy_above_the_lowest_of_these_ev": 0.000}

### C9H15NO2 (±0.01 eV)

{"isomer": "C=C[C@H](O/C=C\\C(C)=O)N(C)C", "enthalpy_above_the_lowest_of_these_ev": 0.041}
{"isomer": "C=C[C@H](O/C=C/C(C)=O)N(C)C", "enthalpy_above_the_lowest_of_these_ev": 0.000}

### C6H11BO2 (±0.008 eV)

{"isomer": "C=CC[C@H]1C[C@H]1B(O)O", "enthalpy_above_the_lowest_of_these_ev": 0.026}
{"isomer": "C=CC[C@H]1C[C@@H]1B(O)O", "enthalpy_above_the_lowest_of_these_ev": 0.000}

### C6H8F2N4O2 (±0.01 eV)

{"isomer": "CNc1nnoc1[C@H](/C=N/O)C(F)F", "enthalpy_above_the_lowest_of_these_ev": 0.037}
{"isomer": "CNc1nnoc1[C@H](/C=N\\O)C(F)F", "enthalpy_above_the_lowest_of_these_ev": 0.000}

### C9H14F3NO3 (±0.011 eV)

{"isomer": "C[C@H](OC(F)(F)F)[C@H]1CCCO[C@H]1/C=N\\O", "enthalpy_above_the_lowest_of_these_ev": 0.104}
{"isomer": "C[C@H](OC(F)(F)F)[C@H]1CCCO[C@@H]1/C=N/O", "enthalpy_above_the_lowest_of_these_ev": 0.061}
{"isomer": "C[C@H](OC(F)(F)F)[C@H]1CCCO[C@H]1/C=N/O", "enthalpy_above_the_lowest_of_these_ev": 0.046}
{"isomer": "C[C@H](OC(F)(F)F)[C@@H]1CCCO[C@H]1/C=N/O", "enthalpy_above_the_lowest_of_these_ev": 0.000}

### C13H10F3NO (±0.03 eV)

{"isomer": "FC(F)(F)c1ccc(-c2cc(C3CC3)on2)cc1", "enthalpy_above_the_lowest_of_these_ev": 0.436}
{"isomer": "C=CCc1cc(-c2ccc(C(F)(F)F)cc2)no1", "enthalpy_above_the_lowest_of_these_ev": 0.230}
{"isomer": "C=C(C)c1cc(-c2ccc(C(F)(F)F)cc2)on1", "enthalpy_above_the_lowest_of_these_ev": 0.000}